Computed conformers (gas phase, atoms numbered as in the SMILES, hydrogens last, machine-learned potential, ±0.004 eV)

C[C@@H]1CC[C@H](C#N)C[C@@H]1C(=O)Nc1ccccn1

conformer: shape, ΔE (eV)
1: C8-C9-C10-O11 -16°; C9-C10-N12-C13 177°; C10-N12-C13-C14 4°; C1 on C2 axial; C6 on C5 equatorial; C10 on C9 equatorial, 0.000
2: C8-C9-C10-O11 173°; C9-C10-N12-C13 -178°; C10-N12-C13-C14 -1°; C1 on C2 axial; C6 on C5 equatorial; C10 on C9 equatorial, 0.032
3: C8-C9-C10-O11 -111°; C9-C10-N12-C13 -177°; C10-N12-C13-C14 9°; C1 on C2 equatorial; C6 on C5 axial; C10 on C9 axial, 0.096

C[C@@H]1CC[C@H](C#N)C[C@H]1C(=O)Nc1ccccn1

1: C8-C9-C10-O11 60°; C9-C10-N12-C13 -179°; C10-N12-C13-C14 -1°; C1 on C2 equatorial; C6 on C5 axial; C10 on C9 equatorial, 0.000
2: C8-C9-C10-O11 -114°; C9-C10-N12-C13 -179°; C10-N12-C13-C14 -1°; C1 on C2 equatorial; C6 on C5 axial; C10 on C9 equatorial, 0.106
3: C8-C9-C10-O11 18°; C9-C10-N12-C13 -179°; C10-N12-C13-C14 -2°; C1 on C2 axial; C6 on C5 equatorial; C10 on C9 axial, 0.122
4: C8-C9-C10-O11 88°; C9-C10-N12-C13 2°; C10-N12-C13-C14 -163°; C1 on C2 equatorial; C6 on C5 axial; C10 on C9 equatorial, 0.144
5: C8-C9-C10-O11 107°; C9-C10-N12-C13 178°; C10-N12-C13-C14 2°; C1 on C2 axial; C6 on C5 equatorial; C10 on C9 axial, 0.160

C#C[C@@H]1CN[C@@H](OC)C[C@@H]1NC(=O)N1CCCSC1

1: N5-C6-O7-C8 -168°; C9-C10-N11-C12 163°; C10-N11-C12-O13 -5°; N11-C12-N14-C15 -156°; C2 on C3 axial; O7 on C6 axial; N11 on C10 equatorial, 0.000
2: N5-C6-O7-C8 -176°; C9-C10-N11-C12 74°; C10-N11-C12-O13 6°; N11-C12-N14-C15 158°; C2 on C3 axial; O7 on C6 axial; N11 on C10 equatorial, 0.102
3: N5-C6-O7-C8 -163°; C9-C10-N11-C12 153°; C10-N11-C12-O13 133°; N11-C12-N14-C15 178°; C2 on C3 axial; O7 on C6 axial; N11 on C10 equatorial, 0.171
4: N5-C6-O7-C8 -169°; C9-C10-N11-C12 163°; C10-N11-C12-O13 -12°; N11-C12-N14-C15 -10°; C2 on C3 axial; O7 on C6 axial; N11 on C10 equatorial, 0.184

C#C[C@@H]1CN[C@@H](OC)C[C@H]1NC(=O)N1CCCSC1

1: N5-C6-O7-C8 -69°; C9-C10-N11-C12 -77°; C10-N11-C12-O13 10°; N11-C12-N14-C15 -22°; C2 on C3 equatorial; O7 on C6 equatorial; N11 on C10 equatorial, 0.000
2: N5-C6-O7-C8 -63°; C9-C10-N11-C12 -169°; C10-N11-C12-O13 4°; N11-C12-N14-C15 -177°; C2 on C3 axial; O7 on C6 axial; N11 on C10 axial; hydrogen bond N11-H···O7 2.04 Å, 0.050
3: N5-C6-O7-C8 -71°; C9-C10-N11-C12 -78°; C10-N11-C12-O13 9°; N11-C12-N14-C15 -179°; C2 on C3 equatorial; O7 on C6 equatorial; N11 on C10 equatorial, 0.194
4: N5-C6-O7-C8 -166°; C9-C10-N11-C12 -77°; C10-N11-C12-O13 8°; N11-C12-N14-C15 -178°; C2 on C3 equatorial; O7 on C6 equatorial; N11 on C10 equatorial, 0.256
5: N5-C6-O7-C8 -164°; C9-C10-N11-C12 62°; C10-N11-C12-O13 1°; N11-C12-N14-C15 153°; C2 on C3 equatorial; O7 on C6 equatorial; N11 on C10 equatorial, 0.284

C#C[C@@H]1CN[C@H](OC)C[C@H]1NC(=O)N1CCCSC1

1: N5-C6-O7-C8 63°; C9-C10-N11-C12 68°; C10-N11-C12-O13 -12°; N11-C12-N14-C15 20°; C2 on C3 equatorial; O7 on C6 axial; N11 on C10 equatorial, 0.000
2: N5-C6-O7-C8 174°; C9-C10-N11-C12 -118°; C10-N11-C12-O13 13°; N11-C12-N14-C15 14°; C2 on C3 equatorial; O7 on C6 axial; N11 on C10 equatorial, 0.031
3: N5-C6-O7-C8 166°; C9-C10-N11-C12 67°; C10-N11-C12-O13 -14°; N11-C12-N14-C15 18°; C2 on C3 equatorial; O7 on C6 axial; N11 on C10 equatorial, 0.044
4: N5-C6-O7-C8 168°; C9-C10-N11-C12 -151°; C10-N11-C12-O13 -133°; N11-C12-N14-C15 -169°; C2 on C3 equatorial; O7 on C6 axial; N11 on C10 equatorial, 0.126
5: N5-C6-O7-C8 63°; C9-C10-N11-C12 69°; C10-N11-C12-O13 -13°; N11-C12-N14-C15 13°; C2 on C3 equatorial; O7 on C6 axial; N11 on C10 equatorial, 0.163

N#Cc1ccc(CC(=O)/C=C/CF)cc1

1: C5-C6-C7-C8 111°; C6-C7-C8-O9 107°; C7-C8-C10-C11 178°; C10-C11-C12-F13 -1°, 0.000
2: C5-C6-C7-C8 -66°; C6-C7-C8-O9 110°; C7-C8-C10-C11 177°; C10-C11-C12-F13 -1°, 0.000
3: C5-C6-C7-C8 109°; C6-C7-C8-O9 107°; C7-C8-C10-C11 176°; C10-C11-C12-F13 -2°, 0.001
4: C5-C6-C7-C8 84°; C6-C7-C8-O9 -4°; C7-C8-C10-C11 -178°; C10-C11-C12-F13 0°, 0.021
5: C5-C6-C7-C8 132°; C6-C7-C8-O9 99°; C7-C8-C10-C11 4°; C10-C11-C12-F13 2°, 0.032